**Calculated bond dissociation enthalpy by substituent (isolated molecules, 298.15 K, ±2 kJ/mol)**

substituent  molecule                         product                                   bond dissociation enthalpy (kJ/mol)
chloro       O=Cc1cccc(C(=O)CCl)c1            O=Cc1cccc(C(=O)[CH]Cl)c1 + [H]            375.6
formyl       O=CCC(=O)c1cccc(C=O)c1           O=C[CH]C(=O)c1cccc(C=O)c1 + [H]           378.1
bromo        O=Cc1cccc(C(=O)CBr)c1            O=Cc1cccc(C(=O)[CH]Br)c1 + [H]            383.1
H            CC(=O)c1cccc(C=O)c1              [CH2]C(=O)c1cccc(C=O)c1 + [H]             404.0
nitro        O=Cc1cccc(C(=O)C[N+](=O)[O-])c1  O=Cc1cccc(C(=O)[CH][N+](=O)[O-])c1 + [H]  409.7

substituent  molecule            product                        bond dissociation enthalpy (kJ/mol)
phenyl       CC(C)(C)CCc1ccccc1  [CH2]C(C)(C)C + [CH2]c1ccccc1  322.9
chloro       CC(C)(C)CCCl        [CH2]C(C)(C)C + [CH2]Cl        369.0
acetoxy      CC(=O)OCCC(C)(C)C   [CH2]OC(C)=O + [CH2]C(C)(C)C   371.9
aminomethyl  CC(C)(C)CCCN        [CH2]C(C)(C)C + [CH2]CN        371.9
allyl        C=CCCCC(C)(C)C      [CH2]CC=C + [CH2]C(C)(C)C      372.4

substituent      molecule             product                  bond dissociation enthalpy (kJ/mol)
H                c1ccsc1 (thiophene)  [c]1ccsc1 + [H]          483.3
ethynyl          C#Cc1ccsc1           C#Cc1[c]csc1 + [H]       487.8
methoxycarbonyl  COC(=O)c1ccsc1       COC(=O)c1[c]csc1 + [H]   488.7
trifluoromethyl  FC(F)(F)c1ccsc1      FC(F)(F)c1[c]csc1 + [H]  489.0
carboxy          O=C(O)c1ccsc1        O=C(O)c1[c]csc1 + [H]    489.8